**Reaction thermochemistry (calculated, isolated molecules, 298.15 K, ±2 to 4 kJ/mol)**

{"reaction": "CCOCc1ccc(Cl)cc1 + chlorine (ClCl) → CCOCc1ccc(Cl)c(Cl)c1 + hydrogen chloride (Cl)", "heat_of_reaction_kj_per_mol": -114.3}
{"reaction": "CCOCc1ccc(Cl)cc1 + chlorine (ClCl) → CC(Cl)OCc1ccc(Cl)cc1 + hydrogen chloride (Cl)", "heat_of_reaction_kj_per_mol": -147.3}
{"reaction": "CCOCc1ccc(Cl)cc1 + chlorine (ClCl) → CCOCc1ccc(Cl)cc1Cl + hydrogen chloride (Cl)", "heat_of_reaction_kj_per_mol": -120.7}
{"reaction": "CCOCc1ccc(Cl)cc1 + methane (C) → CCOC + Cc1ccc(Cl)cc1", "heat_of_reaction_kj_per_mol": 18.5}
{"reaction": "CCOCc1ccc(Cl)cc1 + nitric acid (O[N+](=O)[O-]) → CCOCc1ccc(Cl)cc1[N+](=O)[O-] + water (O)", "heat_of_reaction_kj_per_mol": -116.3}
{"reaction": "CCOCc1ccc(Cl)cc1 + nitric acid (O[N+](=O)[O-]) → CCOCc1ccc(Cl)c([N+](=O)[O-])c1 + water (O)", "heat_of_reaction_kj_per_mol": -98.2}
{"reaction": "CCOCc1ccc(Cl)cc1 + chlorine (ClCl) → CCOC(Cl)c1ccc(Cl)cc1 + hydrogen chloride (Cl)", "heat_of_reaction_kj_per_mol": -140.0}
{"reaction": "CC(=O)OCNC(=O)c1cccc(C(=O)O)c1 + methane (C) → CC(=O)OCNC(=O)c1cccc(C)c1 + formic acid (O=CO)", "heat_of_reaction_kj_per_mol": 39.6}
{"reaction": "CC(=O)OCNC(=O)c1cccc(C(=O)O)c1 + methylamine (CN) → CNC(=O)c1cccc(C(=O)NCOC(C)=O)c1 + water (O)", "heat_of_reaction_kj_per_mol": -24.5}
{"reaction": "CC(=O)OCNC(=O)c1cccc(C(=O)O)c1 → CC(=O)OCNC(=O)c1ccccc1 + carbon dioxide (O=C=O)", "heat_of_reaction_kj_per_mol": -17.9}
{"reaction": "CC(=O)OCNC(=O)c1cccc(C(=O)O)c1 + water (O) → acetic acid (CC(=O)O) + O=C(O)c1cccc(C(=O)NCO)c1", "heat_of_reaction_kj_per_mol": 9.4}
{"reaction": "CC(=O)OCNC(=O)c1cccc(C(=O)O)c1 + nitric acid (O[N+](=O)[O-]) → CC(=O)OCNC(=O)c1cc(C(=O)O)ccc1[N+](=O)[O-] + water (O)", "heat_of_reaction_kj_per_mol": -100.1}
{"reaction": "CC(=O)OCNC(=O)c1cccc(C(=O)O)c1 + chlorine (ClCl) → O=C(CCl)OCNC(=O)c1cccc(C(=O)O)c1 + hydrogen chloride (Cl)", "heat_of_reaction_kj_per_mol": -95.3}
{"reaction": "CC(=O)OCNC(=O)c1cccc(C(=O)O)c1 + water (O) → CC(=O)OCN + O=C(O)c1cccc(C(=O)O)c1", "heat_of_reaction_kj_per_mol": 18.6}
{"reaction": "CC(=O)OCNC(=O)c1cccc(C(=O)O)c1 + chlorine (ClCl) → CC(=O)OC(Cl)NC(=O)c1cccc(C(=O)O)c1 + hydrogen chloride (Cl)", "heat_of_reaction_kj_per_mol": -109.8}
{"reaction": "CC(C)COC(=O)OCOc1ccccc1 + nitric acid (O[N+](=O)[O-]) → CC(C)COC(=O)OCOc1ccccc1[N+](=O)[O-] + water (O)", "heat_of_reaction_kj_per_mol": -101.7}
{"reaction": "CC(C)COC(=O)OCOc1ccccc1 + water (O) → CC(C)COC(=O)O + OCOc1ccccc1", "heat_of_reaction_kj_per_mol": 4.1}
{"reaction": "CC(C)COC(=O)OCOc1ccccc1 + chlorine (ClCl) → CC(C)COC(=O)OC(Cl)Oc1ccccc1 + hydrogen chloride (Cl)", "heat_of_reaction_kj_per_mol": -118.2}
{"reaction": "CC(C)COC(=O)OCOc1ccccc1 + methane (C) → propane (CCC) + CCOC(=O)OCOc1ccccc1", "heat_of_reaction_kj_per_mol": 18.5}
{"reaction": "CC(C)COC(=O)OCOc1ccccc1 + nitric acid (O[N+](=O)[O-]) → CC(C)COC(=O)OCOc1ccc([N+](=O)[O-])cc1 + water (O)", "heat_of_reaction_kj_per_mol": -130.3}
{"reaction": "CC(C)COC(=O)OCOc1ccccc1 + chlorine (ClCl) → CC(C)COC(=O)OCOc1ccccc1Cl + hydrogen chloride (Cl)", "heat_of_reaction_kj_per_mol": -113.9}
{"reaction": "CC(C)COC(=O)OCOc1ccccc1 + water (O) → CC(C)CO + O=C(O)OCOc1ccccc1", "heat_of_reaction_kj_per_mol": 21.4}
{"reaction": "CC(C)COC(=O)OCOc1ccccc1 + chlorine (ClCl) → CC(C)(Cl)COC(=O)OCOc1ccccc1 + hydrogen chloride (Cl)", "heat_of_reaction_kj_per_mol": -135.8}
{"reaction": "CC(=O)COC(=O)C(O)C(C)C + methylamine (CN) → CN=C(C)COC(=O)C(O)C(C)C + water (O)", "heat_of_reaction_kj_per_mol": -0.4}
{"reaction": "CC(=O)COC(=O)C(O)C(C)C + methane (C) → CC(=O)COC(=O)CO + isobutane (CC(C)C)", "heat_of_reaction_kj_per_mol": 29.1}
{"reaction": "CC(=O)COC(=O)C(O)C(C)C + water (O) → CC(=O)CO + CC(C)C(O)C(=O)O", "heat_of_reaction_kj_per_mol": 5.8}
{"reaction": "CC(=O)COC(=O)C(O)C(C)C + chlorine (ClCl) → CC(C)C(O)C(=O)OCC(=O)CCl + hydrogen chloride (Cl)", "heat_of_reaction_kj_per_mol": -91.8}
{"reaction": "CC(=O)COC(=O)C(O)C(C)C + hydrogen ([H][H]) → CC(O)COC(=O)C(O)C(C)C", "heat_of_reaction_kj_per_mol": -67.9}
{"reaction": "CC(=O)COC(=O)C(O)C(C)C + hydrogen cyanide (C#N) → CC(C)C(O)C(=O)OCC(C)(O)C#N", "heat_of_reaction_kj_per_mol": -49.2}
{"reaction": "CC(=O)COC(=O)C(O)C(C)C + methanol (CO) → COC(C)(O)COC(=O)C(O)C(C)C", "heat_of_reaction_kj_per_mol": -36.2}
{"reaction": "CC(=O)COC(=O)C(O)C(C)C + chlorine (ClCl) → CC(=O)COC(=O)C(O)C(C)(C)Cl + hydrogen chloride (Cl)", "heat_of_reaction_kj_per_mol": -126.5}
{"reaction": "CSCCC(C)CN + chlorine (ClCl) → CSC(Cl)CC(C)CN + hydrogen chloride (Cl)", "heat_of_reaction_kj_per_mol": -130.2}
{"reaction": "CSCCC(C)CN + hydrogen peroxide (OO) → CC(CN)CCS(C)=O + water (O)", "heat_of_reaction_kj_per_mol": -222.5}
{"reaction": "CSCCC(C)CN + chlorine (ClCl) → CSCCC(C)(Cl)CN + hydrogen chloride (Cl)", "heat_of_reaction_kj_per_mol": -143.2}
{"reaction": "CSCCC(C)CN + methane (C) → CCCCSC + ethylamine (CCN)", "heat_of_reaction_kj_per_mol": 17.0}
{"reaction": "OCc1cnc[nH]1 + methane (C) → methanol (CO) + Cc1cnc[nH]1", "heat_of_reaction_kj_per_mol": 22.4}
{"reaction": "OCc1cnc[nH]1 + chlorine (ClCl) → OC(Cl)c1cnc[nH]1 + hydrogen chloride (Cl)", "heat_of_reaction_kj_per_mol": -134.2}
{"reaction": "OCc1cnc[nH]1 + chlorine (ClCl) → OCc1cnc(Cl)[nH]1 + hydrogen chloride (Cl)", "heat_of_reaction_kj_per_mol": -114.7}
{"reaction": "OCc1cnc[nH]1 + nitric acid (O[N+](=O)[O-]) → O=[N+]([O-])c1nc[nH]c1CO + water (O)", "heat_of_reaction_kj_per_mol": -126.0}
{"reaction": "OCc1cnc[nH]1 + nitric acid (O[N+](=O)[O-]) → O=[N+]([O-])c1ncc(CO)[nH]1 + water (O)", "heat_of_reaction_kj_per_mol": -109.6}
{"reaction": "OCc1cnc[nH]1 + chlorine (ClCl) → OCc1[nH]cnc1Cl + hydrogen chloride (Cl)", "heat_of_reaction_kj_per_mol": -118.1}
{"reaction": "OCc1cnc[nH]1 → O=Cc1cnc[nH]1 + hydrogen ([H][H])", "heat_of_reaction_kj_per_mol": 51.9}
{"reaction": "NC(=O)C(=O)c1ccncc1 + hydrogen cyanide (C#N) → N#CC(O)(C(N)=O)c1ccncc1", "heat_of_reaction_kj_per_mol": -46.3}
{"reaction": "NC(=O)C(=O)c1ccncc1 + methanol (CO) → COC(O)(C(N)=O)c1ccncc1", "heat_of_reaction_kj_per_mol": -50.1}
{"reaction": "NC(=O)C(=O)c1ccncc1 + methane (C) → CC(=O)c1ccncc1 + formamide (NC=O)", "heat_of_reaction_kj_per_mol": 15.6}
{"reaction": "NC(=O)C(=O)c1ccncc1 + hydrogen ([H][H]) → NC(=O)C(O)c1ccncc1", "heat_of_reaction_kj_per_mol": -78.9}
{"reaction": "NC(=O)C(=O)c1ccncc1 + methylamine (CN) → CN=C(C(N)=O)c1ccncc1 + water (O)", "heat_of_reaction_kj_per_mol": -17.6}
{"reaction": "NC(=O)C(=O)c1ccncc1 + methane (C) → acetamide (CC(N)=O) + O=Cc1ccncc1", "heat_of_reaction_kj_per_mol": 18.8}
{"reaction": "NC(=O)C(=O)c1ccncc1 + nitric acid (O[N+](=O)[O-]) → NC(=O)C(=O)c1ccncc1[N+](=O)[O-] + water (O)", "heat_of_reaction_kj_per_mol": -106.9}
{"reaction": "NC(=O)C(=O)c1ccncc1 + chlorine (ClCl) → NC(=O)C(=O)c1ccncc1Cl + hydrogen chloride (Cl)", "heat_of_reaction_kj_per_mol": -104.1}